**Vibrations (calculated, gas phase, harmonic)**

CN[C@H]1CN[C@H](N(C)c2nnn[nH]2)[C@H]1C(=O)OC, C9H17N7O2

Vibrational wavenumbers, cm⁻¹: 16, 38, 46, 72, 102, 117, 126, 147, 158, 164, 185, 203, 219, 238, 258, 281, 305, 323, 345, 394, 413, 455, 487, 559, 573, 627, 652, 699, 740, 750, 772, 795, 810, 882, 923, 942, 989, 1001, 1020, 1032, 1036, 1046, 1052, 1070, 1081, 1112, 1119, 1149, 1162, 1164, 1172, 1176, 1185, 1208, 1219, 1226, 1236, 1266, 1283, 1290, 1295, 1335, 1358, 1364, 1389, 1411, 1424, 1435, 1462, 1464, 1482, 1483, 1495, 1498, 1504, 1506, 1509, 1519, 1522, 1532, 1628, 1772, 2984, 2986, 3016, 3031, 3056, 3068, 3080, 3107, 3109, 3111, 3130, 3152, 3167, 3187, 3518, 3529, 3613
Zero-point energy: 768 kJ/mol
Entropy at 298.15 K (vibrations below 60 cm^-1 counted as 60): 562.8 J/(mol K)
Rotational constants (GHz): 0.589, 0.315, 0.255

CN[C@H]1CN[C@H](N(C)c2nnn[nH]2)[C@@H]1C(=O)OC, C9H17N7O2

Vibrational wavenumbers, cm⁻¹: 27, 35, 69, 71, 100, 106, 136, 153, 158, 179, 186, 202, 206, 241, 251, 277, 322, 356, 374, 387, 401, 435, 448, 547, 605, 672, 712, 736, 749, 756, 778, 788, 830, 882, 908, 947, 978, 994, 1007, 1022, 1027, 1043, 1066, 1072, 1086, 1112, 1120, 1139, 1146, 1164, 1171, 1185, 1188, 1191, 1208, 1230, 1252, 1262, 1274, 1302, 1322, 1337, 1342, 1370, 1387, 1396, 1417, 1464, 1468, 1476, 1481, 1486, 1494, 1497, 1499, 1505, 1507, 1511, 1516, 1527, 1616, 1773, 2975, 2983, 2989, 3016, 3055, 3070, 3084, 3131, 3134, 3136, 3141, 3155, 3187, 3187, 3469, 3530, 3571
Zero-point energy: 768 kJ/mol
Entropy at 298.15 K (vibrations below 60 cm^-1 counted as 60): 560.6 J/(mol K)
Rotational constants (GHz): 0.624, 0.291, 0.239

CN[C@H]1CN[C@@H](N(C)c2nnn[nH]2)[C@@H]1C(=O)OC, C9H17N7O2

Vibrational wavenumbers, cm⁻¹: 33, 39, 64, 70, 83, 121, 131, 136, 145, 153, 168, 186, 211, 234, 275, 297, 312, 334, 358, 395, 403, 421, 468, 564, 616, 666, 692, 730, 745, 762, 778, 804, 845, 886, 937, 962, 971, 973, 1006, 1012, 1030, 1038, 1072, 1083, 1088, 1095, 1123, 1128, 1148, 1158, 1174, 1186, 1188, 1194, 1213, 1229, 1238, 1276, 1294, 1310, 1324, 1331, 1342, 1370, 1395, 1417, 1454, 1463, 1468, 1472, 1475, 1480, 1497, 1498, 1504, 1505, 1508, 1514, 1525, 1530, 1660, 1790, 3011, 3030, 3040, 3055, 3060, 3068, 3096, 3103, 3108, 3112, 3116, 3136, 3152, 3167, 3184, 3517, 3534
Zero-point energy: 767 kJ/mol
Entropy at 298.15 K (vibrations below 60 cm^-1 counted as 60): 564.6 J/(mol K)
Rotational constants (GHz): 0.557, 0.362, 0.289

CN[C@H]1CN[C@H](NC(C)=O)[C@@H]2CC[C@H]21, C10H19N3O

Vibrational wavenumbers, cm⁻¹: 44, 58, 75, 83, 96, 140, 157, 196, 206, 237, 274, 318, 352, 368, 395, 431, 488, 508, 525, 589, 620, 635, 698, 736, 753, 779, 806, 862, 870, 911, 913, 957, 981, 988, 1011, 1027, 1036, 1059, 1063, 1107, 1115, 1139, 1149, 1164, 1169, 1188, 1208, 1232, 1238, 1251, 1259, 1265, 1278, 1302, 1315, 1348, 1380, 1385, 1394, 1401, 1422, 1432, 1463, 1478, 1482, 1487, 1492, 1493, 1503, 1508, 1514, 1524, 1527, 1748, 2928, 2972, 3022, 3035, 3042, 3051, 3055, 3059, 3079, 3081, 3095, 3117, 3125, 3135, 3146, 3155, 3524, 3544, 3620
Zero-point energy: 774 kJ/mol
Entropy at 298.15 K (vibrations below 60 cm^-1 counted as 60): 497.3 J/(mol K)
Rotational constants (GHz): 1.344, 0.436, 0.371

CN[C@H]1CN[C@H](OC)N1C(=O)NC#N, C7H13N5O2

Vibrational wavenumbers, cm⁻¹: 55, 60, 91, 103, 123, 128, 156, 177, 205, 221, 262, 284, 297, 323, 388, 428, 452, 483, 506, 546, 636, 697, 714, 760, 812, 855, 898, 931, 946, 985, 1007, 1027, 1050, 1067, 1119, 1135, 1151, 1170, 1180, 1186, 1201, 1228, 1238, 1256, 1294, 1327, 1370, 1385, 1399, 1414, 1449, 1464, 1489, 1494, 1500, 1504, 1511, 1519, 1528, 1539, 1786, 2311, 3009, 3036, 3038, 3069, 3081, 3090, 3111, 3119, 3139, 3153, 3330, 3504, 3558
Zero-point energy: 587 kJ/mol
Entropy at 298.15 K (vibrations below 60 cm^-1 counted as 60): 494.0 J/(mol K)
Rotational constants (GHz): 0.839, 0.615, 0.379

CN[C@H]1CN[C@@H](OC)N1C(=O)NC#N, C7H13N5O2

Vibrational wavenumbers, cm⁻¹: 54, 57, 87, 105, 114, 135, 141, 183, 208, 216, 243, 257, 298, 347, 380, 446, 484, 488, 502, 520, 589, 672, 699, 755, 780, 861, 879, 926, 988, 991, 1014, 1031, 1038, 1089, 1118, 1139, 1162, 1174, 1183, 1190, 1217, 1228, 1244, 1249, 1310, 1336, 1358, 1397, 1405, 1414, 1454, 1463, 1488, 1493, 1499, 1506, 1514, 1519, 1528, 1547, 1793, 2312, 2996, 3012, 3027, 3028, 3089, 3094, 3096, 3119, 3140, 3154, 3355, 3504, 3563
Zero-point energy: 586 kJ/mol
Entropy at 298.15 K (vibrations below 60 cm^-1 counted as 60): 496.1 J/(mol K)
Rotational constants (GHz): 0.848, 0.583, 0.396